**Bond strengths (computed, isolated molecules, 298.15 K, ±0.02 eV)**

C=CC=C(C)[N+](=O)[O-]

bond	radicals formed	bond dissociation enthalpy (eV)
C-C	vinyl radical, [CH]=C + [CH]=C(C)[N+](=O)[O-]	5.126
C-H	[CH]=CC=C(C)[N+](=O)[O-] + hydrogen atom, [H]	4.871
C-C	C=CC=[C][N+](=O)[O-] + methyl radical, [CH3]	4.737
C-H	C=C[C]=C(C)[N+](=O)[O-] + hydrogen atom, [H]	4.516
C-H	C=[C]C=C(C)[N+](=O)[O-] + hydrogen atom, [H]	4.220
C-H	[CH2]C(=CC=C)[N+](=O)[O-] + hydrogen atom, [H]	3.716
C-N	C=CC=[C]C + O=[N+][O-]	3.071

C#CC(F)CS(C)=O

bond	radicals formed	bond dissociation enthalpy (eV)
C-H	[C]#CC(F)CS(C)=O + hydrogen atom, [H]	5.804
C-C	[C]#C + CS(=O)C[CH]F	5.210
C-H	C#CC(F)CS([CH2])=O + hydrogen atom, [H]	4.409
C-H	C#CC(F)[CH]S(C)=O + hydrogen atom, [H]	4.340
C-F	C#C[CH]CS(C)=O + fluorine atom, [F]	4.222
C-H	C#C[C](F)CS(C)=O + hydrogen atom, [H]	3.803
C-C	C#C[CH]F + [CH2]S(C)=O	3.454
C-S	C#CC(F)C[S]=O + methyl radical, [CH3]	2.368
C-S	C#CC([CH2])F + C[S]=O	2.366

COC(=O)O

bond	radicals formed	bond dissociation enthalpy (eV)
C-O	CO[C]=O + hydroxyl radical, [OH]	4.854
O-H	COC([O])=O + hydrogen atom, [H]	4.780
C-O	methoxy radical, C[O] + O=[C]O	4.423
C-H	[CH2]OC(=O)O + hydrogen atom, [H]	4.343
C-O	methyl radical, [CH3] + [O]C(=O)O	3.828

CCN1CCN(C)CC1

bond	radicals formed	bond dissociation enthalpy (eV)
C-H	[CH2]CN1CCN(C)CC1 + hydrogen atom, [H]	4.381
C-H	CCN1C[CH]N(C)CC1 + hydrogen atom, [H]	4.041
C-H	CCN1[CH]CN(C)CC1 + hydrogen atom, [H]	4.039
C-H	[CH2]N1CCN(CC)CC1 + hydrogen atom, [H]	4.030
C-H	C[CH]N1CCN(C)CC1 + hydrogen atom, [H]	4.002
C-C	methyl radical, [CH3] + [CH2]N1CCN(C)CC1	3.541
C-N	CCN1CC[N]CC1 + methyl radical, [CH3]	3.504
C-N	ethyl radical, [CH2]C + CN1CC[N]CC1	3.496

ClCC=CCC1CC1

bond	radicals formed	bond dissociation enthalpy (eV)
C-H	ClCC=CCC1[CH]C1 + hydrogen atom, [H]	4.719
C-H	ClC[C]=CCC1CC1 + hydrogen atom, [H]	4.718
C-H	ClCC=[C]CC1CC1 + hydrogen atom, [H]	4.706
C-H	ClCC=CC[C]1CC1 + hydrogen atom, [H]	4.629
C-C	[CH2]Cl + [CH]=CCC1CC1	4.326
C-C	[CH]=CCCl + [CH2]C1CC1	4.297
C-H	Cl[CH]C=CCC1CC1 + hydrogen atom, [H]	3.650
C-C	[CH2]C=CCCl + [CH]1CC1	3.634
C-H	ClCC=C[CH]C1CC1 + hydrogen atom, [H]	3.605
C-Cl	chlorine atom, [Cl] + [CH2]C=CCC1CC1	3.031

C=CC=CC=C

bond	radicals formed	bond dissociation enthalpy (eV)
C-C	vinyl radical, [CH]=C + [CH]=CC=C	5.094
C-H	[CH]=CC=CC=C + hydrogen atom, [H]	4.850
C-H	C=C[C]=CC=C + hydrogen atom, [H]	4.495
C-H	C=[C]C=CC=C + hydrogen atom, [H]	4.171